One bond to hydrogen stretched or pressed, computed positions (Å) and forces (kcal/mol/Å, ±0.2). Atoms in the order of the SMILES, hydrogens last

| molecule | bond | relaxed length (Å) | length (Å) | force on H, away from its neighbour (kcal/mol/Å) | energy above the relaxed shape (kcal/mol) |
| --- | --- | --- | --- | --- | --- |
| NC(=O)C(=C=O)Cc1ccc(N)cc1 | C10–H20 | 1.083 | 1.192 | -63.6 | 3.8 |
| FC(F)(F)CSSCCc1ccccc1 | C11–H22 | 1.081 | 1.298 | -96.1 | 12.7 |
| CS(=O)(=O)[C@H]1NC(=O)[C@@H]1F | C1–H13 | 1.087 | 1.304 | -94.1 | 12.5 |
| COC(=O)/C=[O+]/[O-] | C1–H8 | 1.087 | 1.412 | -105.4 | 23.3 |
| C=C(C)C[C@H](C)OC(=O)CNC(C)=O | C13–H29 | 1.088 | 1.001 | 87.1 | 3.5 |
| O=C(/C=C/CO)c1ccc(Cl)cc1 | O6–H18 | 0.957 | 0.842 | 211.0 | 10.6 |
| CP(C)CC(=O)/C=C\C(F)(F)F | C7–H21 | 1.084 | 1.300 | -96.1 | 12.8 |

NC(=O)C(=C=O)Cc1ccc(N)cc1

atom x y z Fx Fy Fz
N1 -2.213 -0.152 -3.206 0.0 0.1 1.1
C2 -1.655 0.686 -2.274 -0.1 0.2 0.1
O3 -0.883 1.574 -2.581 -0.3 -0.4 0.1
C4 -2.078 0.499 -0.870 0.5 0.3 -0.6
C5 -3.113 -0.268 -0.589 -0.7 -0.6 0.1
O6 -4.027 -0.939 -0.338 0.1 0.1 0.0
C7 -1.341 1.239 0.230 0.2 -0.3 0.2
C8 -0.057 0.562 0.635 0.6 0.3 -0.6
C9 -0.009 -0.271 1.750 -0.9 -1.6 2.8
C10 1.163 -0.919 2.116 0.4 -34.7 46.8
C11 2.327 -0.748 1.367 0.9 -2.2 2.7
N12 3.495 -1.443 1.694 0.4 0.3 -0.5
C13 2.284 0.084 0.246 -0.8 0.5 -0.1
C14 1.109 0.731 -0.111 0.4 0.0 -0.4
H15 -2.509 -1.069 -2.925 0.0 0.2 -0.2
H16 -1.815 -0.077 -4.126 0.2 -0.1 -0.6
H17 -1.993 1.345 1.097 0.0 0.1 0.1
H18 -1.138 2.236 -0.158 0.1 0.2 0.0
H19 -0.900 -0.414 2.349 0.0 0.1 -0.1
H20 1.178 -1.626 3.075 -0.5 37.8 -51.2
H21 3.568 -1.687 2.668 -0.4 0.0 0.1
H22 4.338 -1.000 1.368 0.0 -0.1 0.0
H23 3.179 0.225 -0.348 -0.2 -0.1 0.3
H24 1.091 1.370 -0.984 -0.1 0.0 0.2

FC(F)(F)CSSCCc1ccccc1

atom x y z Fx Fy Fz
F1 2.661 1.407 0.137 0.0 0.4 -0.2
C2 1.980 2.065 -0.803 0.0 -1.1 0.2
F3 2.869 2.566 -1.665 0.2 0.1 -0.3
F4 1.379 3.105 -0.205 -0.1 0.4 0.1
C5 0.951 1.201 -1.488 0.0 0.8 -1.0
S6 1.641 -0.220 -2.369 -0.1 0.0 0.2
S7 1.974 -1.622 -0.939 0.0 -0.2 -0.2
C8 0.410 -2.561 -0.848 0.4 0.5 0.2
C9 -0.280 -2.426 0.511 -0.2 -1.2 -0.4
C10 -0.765 -1.033 0.793 4.8 -3.1 2.2
C11 -0.066 -0.188 1.654 70.5 -28.3 39.1
C12 -0.496 1.116 1.877 4.4 -0.4 3.0
C13 -1.634 1.594 1.237 -0.2 -1.3 -1.0
C14 -2.341 0.760 0.376 -0.8 -0.2 -0.3
C15 -1.909 -0.544 0.158 0.6 2.3 1.2
H16 0.212 0.880 -0.760 -0.2 0.0 0.4
H17 0.462 1.815 -2.245 0.3 -0.4 0.5
H18 0.660 -3.604 -1.042 -0.1 0.1 0.0
H19 -0.223 -2.202 -1.657 -0.1 -0.1 -0.1
H20 0.408 -2.743 1.296 -0.4 0.5 -0.1
H21 -1.124 -3.120 0.527 0.0 0.0 -0.2
H22 1.009 -0.623 2.238 -79.5 32.1 -43.4
H23 0.064 1.761 2.539 -0.2 0.0 -0.1
H24 -1.965 2.609 1.404 0.2 -0.1 0.2
H25 -3.230 1.123 -0.122 0.4 -0.1 0.2
H26 -2.465 -1.189 -0.510 0.1 -0.5 -0.2

CS(=O)(=O)[C@H]1NC(=O)[C@@H]1F

atom x y z Fx Fy Fz
C1 -0.556 -2.230 -0.339 -21.1 -48.1 -63.3
S2 0.121 -0.775 -1.068 -1.4 -3.6 -6.0
O3 -0.911 -0.105 -1.802 0.9 0.2 1.0
O4 1.364 -1.105 -1.703 -0.5 0.9 0.9
C5 0.534 0.235 0.357 -0.2 -0.1 1.3
N6 1.157 1.477 -0.042 0.6 -0.1 -0.4
C7 0.206 2.305 0.511 -0.3 0.8 0.3
O8 0.099 3.490 0.605 0.2 -0.7 -0.1
C9 -0.624 1.073 0.951 -0.3 -0.3 0.4
F10 -0.801 0.926 2.295 0.1 0.0 -0.4
H11 0.201 -2.711 0.274 -0.2 -3.0 -2.5
H12 -1.433 -1.961 0.244 -2.0 -2.3 -2.5
H13 -0.893 -3.001 -1.335 24.5 56.2 71.4
H14 1.089 -0.367 1.076 0.0 0.2 0.0
H15 1.963 1.651 -0.621 -0.2 -0.1 0.0
H16 -1.574 0.968 0.433 0.0 0.1 0.0

COC(=O)/C=[O+]/[O-]

atom x y z Fx Fy Fz
C1 1.822 -0.746 -0.210 26.4 15.9 80.1
O2 0.391 -0.637 -0.170 11.0 -1.7 2.4
C3 -0.052 0.569 0.168 -0.4 4.3 0.7
O4 0.636 1.525 0.436 -1.7 -1.1 -0.5
C5 -1.519 0.667 0.191 0.5 -0.3 0.0
O6 -2.212 -0.368 -0.100 0.0 0.4 0.0
O7 -3.535 -0.248 -0.081 0.1 -0.2 0.1
H8 2.365 -0.481 1.066 -39.4 -19.8 -95.7
H9 2.229 -0.041 -0.929 2.2 2.9 6.6
H10 2.024 -1.766 -0.513 1.5 -0.2 6.2
H11 -2.025 1.588 0.438 -0.2 -0.1 0.1

C=C(C)C[C@H](C)OC(=O)CNC(C)=O

atom x y z Fx Fy Fz
C1 1.057 0.237 2.493 -0.3 -0.8 0.0
C2 0.991 -0.731 1.576 0.1 0.1 0.3
C3 0.001 -1.853 1.673 -0.3 0.6 -0.2
C4 1.944 -0.755 0.412 0.3 0.0 0.2
C5 1.293 -1.008 -0.934 -0.6 -0.3 -0.4
C6 2.281 -0.956 -2.078 0.2 0.0 -0.5
O7 0.294 0.027 -1.106 0.2 0.5 0.3
C8 -0.720 -0.276 -1.922 0.2 -0.6 0.0
O9 -0.816 -1.297 -2.553 -0.1 -0.2 -0.3
C10 -1.744 0.840 -2.016 -0.7 0.5 0.1
N11 -1.768 1.750 -0.903 0.0 0.8 0.0
C12 -2.112 1.275 0.329 -0.2 -1.9 2.3
C13 -1.942 2.234 1.476 -9.0 -77.8 24.5
O14 -2.529 0.139 0.471 0.1 0.0 -0.7
H15 1.772 1.045 2.407 0.1 0.2 -0.1
H16 0.406 0.233 3.357 0.0 0.2 -0.1
H17 0.497 -2.820 1.570 0.2 -0.2 -0.1
H18 -0.521 -1.829 2.627 0.0 0.0 0.1
H19 -0.750 -1.776 0.886 0.2 0.0 0.2
H20 2.670 -1.561 0.563 -0.1 0.0 -0.1
H21 2.506 0.180 0.372 0.0 0.1 0.0
H22 0.769 -1.963 -0.938 0.1 -0.1 0.1
H23 1.779 -1.139 -3.025 0.1 0.0 0.4
H24 2.767 0.019 -2.111 0.0 0.1 0.1
H25 3.047 -1.718 -1.940 -0.1 0.0 0.0
H26 -1.543 1.399 -2.928 0.1 0.0 -0.1
H27 -2.712 0.355 -2.121 0.4 0.1 0.0
H28 -1.227 2.594 -0.952 0.0 -0.3 -0.1
H29 -1.840 3.183 1.174 9.0 82.4 -26.6
H30 -1.056 1.937 2.034 -0.1 -1.5 0.4
H31 -2.803 2.150 2.131 0.2 -1.7 0.3

O=C(/C=C/CO)c1ccc(Cl)cc1

atom x y z Fx Fy Fz
O1 -0.440 -1.287 1.872 -0.1 0.0 -0.1
C2 -0.282 -0.605 0.874 0.4 -0.4 0.4
C3 -1.329 -0.510 -0.173 0.6 0.9 -0.3
C4 -2.384 -1.325 -0.135 -1.5 -1.5 0.3
C5 -3.495 -1.308 -1.124 3.6 1.6 0.9
O6 -3.256 -0.313 -2.101 157.3 -3.3 137.0
C7 0.986 0.163 0.690 0.2 0.2 -0.1
C8 1.357 0.729 -0.530 0.5 0.3 -0.1
C9 2.562 1.413 -0.656 -0.9 -0.5 0.0
C10 3.387 1.535 0.451 0.5 0.4 -0.1
Cl11 4.880 2.394 0.305 -0.1 -0.1 0.0
C12 3.038 0.979 1.678 0.6 0.2 0.4
C13 1.842 0.291 1.788 -0.9 -0.2 -0.1
H14 -1.247 0.224 -0.959 0.0 -0.2 0.1
H15 -2.454 -2.054 0.664 0.1 0.3 -0.1
H16 -4.434 -1.121 -0.592 -0.3 0.5 -0.3
H17 -3.574 -2.299 -1.583 0.1 0.3 -0.4
H18 -3.900 -0.315 -2.644 -160.1 1.5 -137.4
H19 0.725 0.630 -1.399 0.0 0.0 0.1
H20 2.857 1.847 -1.599 0.1 0.0 -0.1
H21 3.699 1.089 2.524 -0.2 -0.1 -0.2
H22 1.546 -0.158 2.724 0.1 -0.1 0.1

CP(C)CC(=O)/C=C\C(F)(F)F

atom x y z Fx Fy Fz
C1 2.235 0.098 1.876 0.2 0.1 0.4
P2 1.690 0.448 0.162 0.2 0.1 -0.2
C3 1.830 2.277 0.157 0.4 0.1 0.2
C4 -0.153 0.335 0.424 0.2 0.0 -1.1
C5 -0.526 -1.115 0.478 2.8 -4.7 0.9
O6 -0.569 -1.740 1.516 -0.4 1.0 -0.1
C7 -0.708 -1.851 -0.819 58.2 -63.8 -12.9
C8 -1.657 -1.659 -1.731 2.5 -4.5 -2.0
C9 -2.743 -0.636 -1.640 0.3 0.7 1.5
F10 -2.976 -0.233 -0.387 -0.2 0.0 -0.3
F11 -3.888 -1.123 -2.123 0.1 -0.2 -0.1
F12 -2.450 0.461 -2.357 0.0 -0.1 -0.1
H13 1.994 -0.932 2.134 -0.1 -0.1 -0.1
H14 1.754 0.761 2.596 0.0 0.1 0.0
H15 3.315 0.224 1.939 -0.1 -0.2 -0.1
H16 1.307 2.727 1.002 0.0 0.0 0.1
H17 2.884 2.550 0.206 -0.5 -0.2 -0.1
H18 1.423 2.675 -0.771 -0.2 0.1 0.0
H19 -0.434 0.822 1.358 -0.4 -0.1 0.2
H20 -0.624 0.833 -0.422 0.0 0.2 -0.1
H21 0.145 -2.814 -1.009 -63.1 71.1 14.1
H22 -1.708 -2.273 -2.619 -0.3 0.4 0.0